Tree of single atoms of Cl, Na and O, Na7Cl3O, computed:

Start (Å):
Cl (0.05, 2.21, 0.05); Cl (-0.02, 4.34, -0.01); Na (-0.00, 6.55, -0.00); Na (-0.09, 8.67, -0.03); O (-0.04, 10.79, -0.06); Na (-4.58, 4.69, 0.06); Na (-2.41, 3.86, -0.02); Na (2.18, 3.85, 0.04); Na (4.54, 4.61, 0.05); Cl (-3.12, 8.58, 0.04); Na (3.03, 8.42, -0.00)

Relaxed: Na7Cl3O
Energy released: 14.9 eV, ±2%

Heated to 2200 K, 1.5 ps at each temperature: Na3Cl3 and Na4O